Reaction enthalpies from bond strengths, calculated (gas phase, 298.15 K, bond dissociation enthalpies in kcal/mol, ±0.5 kcal/mol)

CCN=CCN(C)C + hydrogen peroxide, OO → methanol, CO + CN(C)CC=NCO
Broken: C-C in CCN=CCN(C)C 78.6, O-O in hydrogen peroxide, OO 50.1
Formed: C-O in methanol, CO 91.8, C-O in CN(C)CC=NCO 85.2
ΔH = 128.7 - 177.0 = -48.3 kcal/mol